Calculated conformers (isolated molecules, atoms numbered as in the SMILES, hydrogens last, ±0.1 kcal/mol)

NC(=O)[C@H]1SCC[C@H](F)[C@@H]1N

| conformer | shape | ΔE (kcal/mol) |
| --- | --- | --- |
| 1 | H12-N1-C2-O3 9°; N1-C2-C4-S5 61°; C8-C10-N11-H21 -61°; C2 on C4 equatorial; F9 on C8 axial; N11 on C10 equatorial; hydrogen bond N11-H···O3 2.22 Å | 0.00 |
| 2 | H12-N1-C2-O3 1°; N1-C2-C4-S5 34°; C8-C10-N11-H21 -65°; C2 on C4 axial; F9 on C8 equatorial; N11 on C10 axial | 0.14 |
| 3 | H12-N1-C2-O3 -6°; N1-C2-C4-S5 -38°; C8-C10-N11-H21 -56°; C2 on C4 equatorial; F9 on C8 axial; N11 on C10 equatorial | 1.19 |
| 4 | H12-N1-C2-O3 -9°; N1-C2-C4-S5 -179°; C8-C10-N11-H21 74°; C2 on C4 equatorial; F9 on C8 axial; N11 on C10 equatorial; hydrogen bond N1-H···N11 1.99 Å | 2.62 |

NC(=O)[C@H]1SCC[C@@H](F)[C@H]1N

| conformer | shape | ΔE (kcal/mol) |
| --- | --- | --- |
| 1 | H12-N1-C2-O3 4°; N1-C2-C4-S5 -87°; C8-C10-N11-H21 -53°; C2 on C4 equatorial; F9 on C8 equatorial; N11 on C10 axial; hydrogen bond N1-H···N11 2.01 Å | 0.00 |
| 2 | H12-N1-C2-O3 172°; N1-C2-C4-S5 45°; C8-C10-N11-H21 -53°; C2 on C4 equatorial; F9 on C8 equatorial; N11 on C10 axial | 1.70 |
| 3 | H12-N1-C2-O3 -178°; N1-C2-C4-S5 -40°; C8-C10-N11-H21 -52°; C2 on C4 equatorial; F9 on C8 equatorial; N11 on C10 axial | 2.65 |
| 4 | H12-N1-C2-O3 -11°; N1-C2-C4-S5 159°; C8-C10-N11-H21 35°; C2 on C4 axial; F9 on C8 axial; N11 on C10 equatorial; hydrogen bond N1-H···N11 2.25 Å | 3.29 |
| 5 | H12-N1-C2-O3 164°; N1-C2-C4-S5 -76°; C8-C10-N11-H21 64°; C2 on C4 axial; F9 on C8 axial; N11 on C10 equatorial | 3.72 |